Calculated bond dissociation enthalpy by substituent (isolated molecules, 298.15 K, ±2 kJ/mol)

substituent: molecule; product; bond dissociation enthalpy (kJ/mol)
tert-butyl: CC(C)CCC(C)C(C)(C)C; CC(C)[CH]CC(C)C(C)(C)C + [H]; 411
hydroxy: CC(C)CCC(C)O; CC(C)[CH]CC(C)O + [H]; 412
acetamido: CC(=O)NC(C)CCC(C)C; CC(=O)NC(C)C[CH]C(C)C + [H]; 412
dimethoxyphosphoryloxy: COP(=O)(OC)OC(C)CCC(C)C; COP(=O)(OC)OC(C)C[CH]C(C)C + [H]; 412
benzyl: CC(C)CCC(C)Cc1ccccc1; CC(C)[CH]CC(C)Cc1ccccc1 + [H]; 412
ethyl: CCC(C)CCC(C)C; CCC(C)C[CH]C(C)C + [H]; 412
cyclopropyl: CC(C)CCC(C)C1CC1; CC(C)[CH]CC(C)C1CC1 + [H]; 413
aminomethyl: CC(C)CCC(C)CN; CC(C)[CH]CC(C)CN + [H]; 413
hydroxymethyl: CC(C)CCC(C)CO; CC(C)[CH]CC(C)CO + [H]; 413
trifluoromethyl: CC(C)CCC(C)C(F)(F)F; CC(C)[CH]CC(C)C(F)(F)F + [H]; 413
carbamoyl: CC(C)CCC(C)C(N)=O; CC(C)[CH]CC(C)C(N)=O + [H]; 413
methyl: CC(C)CCC(C)C; CC(C)[CH]CC(C)C + [H]; 413
amino: CC(C)CCC(C)N; CC(C)[CH]CC(C)N + [H]; 413
methylthio: CSC(C)CCC(C)C; CSC(C)C[CH]C(C)C + [H]; 414
isopropyl: CC(C)CCC(C)C(C)C; CC(C)[CH]CC(C)C(C)C + [H]; 414
vinyl: C=CC(C)CCC(C)C; C=CC(C)C[CH]C(C)C + [H]; 414
carboxy: CC(C)CCC(C)C(=O)O; CC(C)[CH]CC(C)C(=O)O + [H]; 414
mercapto: CC(C)CCC(C)S; CC(C)[CH]CC(C)S + [H]; 414
methylsulfonyl: CC(C)CCC(C)S(C)(=O)=O; CC(C)[CH]CC(C)S(C)(=O)=O + [H]; 414
H: CCCCC(C)C; CCC[CH]C(C)C + [H]; 414
dimethylamino: CC(C)CCC(C)N(C)C; CC(C)[CH]CC(C)N(C)C + [H]; 414
ethynyl: C#CC(C)CCC(C)C; C#CC(C)C[CH]C(C)C + [H]; 415
phenyl: CC(C)CCC(C)c1ccccc1; CC(C)[CH]CC(C)c1ccccc1 + [H]; 415
methoxycarbonyl: COC(=O)C(C)CCC(C)C; COC(=O)C(C)C[CH]C(C)C + [H]; 415
formyl: CC(C)CCC(C)C=O; CC(C)[CH]CC(C)C=O + [H]; 415
acetyl: CC(=O)C(C)CCC(C)C; CC(=O)C(C)C[CH]C(C)C + [H]; 415
fluoro: CC(C)CCC(C)F; CC(C)[CH]CC(C)F + [H]; 415
chloro: CC(C)CCC(C)Cl; CC(C)[CH]CC(C)Cl + [H]; 415
acetoxy: CC(=O)OC(C)CCC(C)C; CC(=O)OC(C)C[CH]C(C)C + [H]; 416
methoxy: COC(C)CCC(C)C; COC(C)C[CH]C(C)C + [H]; 416
nitro: CC(C)CCC(C)[N+](=O)[O-]; CC(C)[CH]CC(C)[N+](=O)[O-] + [H]; 416
bromo: CC(C)CCC(C)Br; CC(C)[CH]CC(C)Br + [H]; 416
cyano: CC(C)CCC(C)C#N; CC(C)[CH]CC(C)C#N + [H]; 417